## Proton affinities, computed (isolated molecules, 298.15 K, from a machine-learned potential, ±1.8 kJ/mol)

### C=C(C)C1CS1

{"ion_formed": "C=C(C)C1C[SH+]1", "atom": "S", "proton_affinity_kj_per_mol": 835.7}

### CC(=O)CC1CS1

{"ion_formed": "CC(=[OH+])CC1CS1", "atom": "O", "proton_affinity_kj_per_mol": 858.9}
{"ion_formed": "CC(=O)CC1C[SH+]1", "atom": "S", "proton_affinity_kj_per_mol": 827.2}

### CC(=O)OC1CS1

{"ion_formed": "CC(=O)OC1C[SH+]1", "atom": "S", "proton_affinity_kj_per_mol": 821.5}
{"ion_formed": "CC(=[OH+])OC1CS1", "atom": "O", "proton_affinity_kj_per_mol": 812.7}
{"ion_formed": "CC(=O)[OH+]C1CS1", "atom": "O", "proton_affinity_kj_per_mol": 736.7}

### COC(=O)C1CS1

{"ion_formed": "COC(=[OH+])C1CS1", "atom": "O", "proton_affinity_kj_per_mol": 836.5}
{"ion_formed": "COC(=O)C1C[SH+]1", "atom": "S", "proton_affinity_kj_per_mol": 816.2}
{"ion_formed": "C[OH+]C(=O)C1CS1", "atom": "O", "proton_affinity_kj_per_mol": 756.8}

### COC1CS1

{"ion_formed": "C[OH+]C1CS1", "atom": "O", "proton_affinity_kj_per_mol": 771.4}

### COc1ccc(C2CS2)cc1

{"ion_formed": "C[OH+]c1ccc(C2CS2)cc1", "atom": "O", "proton_affinity_kj_per_mol": 792.0}